# Calculated bonds broken and formed (isolated molecules, 298.15 K, bond dissociation enthalpies in kJ/mol, machine-learned potential, ±2 kJ/mol)

C#CCOC(=O)C(O)CO + C (methane) -> C#CC (propyne) + COC(=O)C(O)CO; broken C-C in C#CCOC(=O)C(O)CO 508.5, C-H in C (methane) 438.0; formed C-C in C#CC (propyne) 528.0, C-H in COC(=O)C(O)CO 419.6; ΔH 946.5 - 947.6 = -1.1 kJ/mol

O=C1CC1Cc1ccccc1 + Cl (hydrogen chloride) -> O=C1CC1CCl + c1ccccc1 (benzene); broken C-C in O=C1CC1Cc1ccccc1 418.2, Cl-H in Cl (hydrogen chloride) 431.1; formed C-Cl in O=C1CC1CCl 338.7, C-H in c1ccccc1 (benzene) 471.0; ΔH 849.3 - 809.7 = 39.6 kJ/mol

NCCc1ccc(Cl)cc1 + OO (hydrogen peroxide) -> O (water) + NCC(O)c1ccc(Cl)cc1; broken H-C in NCCc1ccc(Cl)cc1 374.7, O-O in OO (hydrogen peroxide) 209.5; formed H-O in O (water) 496.4, C-O in NCC(O)c1ccc(Cl)cc1 365.2; ΔH 584.2 - 861.6 = -277.4 kJ/mol

CC(=O)NC1CCN(C#N)CC1 + CCl (chloromethane) -> CNC(C)=O (N-methylacetamide) + N#CN1CCC(Cl)CC1; broken N-C in CC(=O)NC1CCN(C#N)CC1 402.6, C-Cl in CCl (chloromethane) 349.7; formed N-C in CNC(C)=O (N-methylacetamide) 394.4, C-Cl in N#CN1CCC(Cl)CC1 357.2; ΔH 752.3 - 751.6 = 0.7 kJ/mol